Enthalpies of homolysis (calculated, isolated molecules, 298.15 K, machine-learned potential, ±2 kJ/mol):

O=C(O)C1CCN(Cc2ccccc2)C(=O)C1

bond,radicals formed,enthalpy of homolysis (kJ/mol)
C-N,O=C1CC(C(=O)O)CC[N]1 + [CH2]c1ccccc1,346
C-H,O=C(O)C1CCN([CH]c2ccccc2)C(=O)C1 + [H],371
C-H,O=C(O)[C]1CCN(Cc2ccccc2)C(=O)C1 + [H],380
C-H,O=C(O)C1C[CH]N(Cc2ccccc2)C(=O)C1 + [H],381
C-C,O=[C]O + O=C1C[CH]CCN1Cc1ccccc1,382
C-H,O=C(O)C1[CH]C(=O)N(Cc2ccccc2)CC1 + [H],397
C-C,[CH2]N1CCC(C(=O)O)CC1=O + [c]1ccccc1,408
C-H,O=C(O)C1[CH]CN(Cc2ccccc2)C(=O)C1 + [H],419
C-O,O=[C]C1CCN(Cc2ccccc2)C(=O)C1 + [OH],460
O-H,[O]C(=O)C1CCN(Cc2ccccc2)C(=O)C1 + [H],461
C-H,O=C(O)C1CCN(Cc2[c]cccc2)C(=O)C1 + [H],471
C-H,O=C(O)C1CCN(Cc2c[c]ccc2)C(=O)C1 + [H],471
C-H,O=C(O)C1CCN(Cc2cc[c]cc2)C(=O)C1 + [H],472

O=C(O)C1CCN(F)C(=O)C1

bond,radicals formed,enthalpy of homolysis (kJ/mol)
F-N,O=C1CC(C(=O)O)CC[N]1 + [F],300
C-C,O=[C]O + O=C1C[CH]CCN1F,379
C-H,O=C(O)[C]1CCN(F)C(=O)C1 + [H],382
C-H,O=C(O)C1C[CH]N(F)C(=O)C1 + [H],396
C-H,O=C(O)C1[CH]C(=O)N(F)CC1 + [H],398
C-H,O=C(O)C1[CH]CN(F)C(=O)C1 + [H],424
C-O,O=[C]C1CCN(F)C(=O)C1 + [OH],459
O-H,[O]C(=O)C1CCN(F)C(=O)C1 + [H],463

O=C(O)C1CCN(O)C(=O)C1

bond,radicals formed,enthalpy of homolysis (kJ/mol)
N-O,O=C1CC(C(=O)O)CC[N]1 + [OH],301
O-H,[O]N1CCC(C(=O)O)CC1=O + [H],352
C-C,O=[C]O + O=C1C[CH]CCN1O,379
C-H,O=C(O)[C]1CCN(O)C(=O)C1 + [H],381
C-H,O=C(O)C1C[CH]N(O)C(=O)C1 + [H],383
C-H,O=C(O)C1[CH]C(=O)N(O)CC1 + [H],396
C-H,O=C(O)C1[CH]CN(O)C(=O)C1 + [H],421
C-O,O=[C]C1CCN(O)C(=O)C1 + [OH],459
O-H,[O]C(=O)C1CCN(O)C(=O)C1 + [H],462

O=C(O)C1CCN(S)C(=O)C1

bond,radicals formed,enthalpy of homolysis (kJ/mol)
N-S,O=C1CC(C(=O)O)CC[N]1 + [SH],288
S-H,O=C(O)C1CCN([S])C(=O)C1 + [H],318
C-C,O=[C]O + O=C1C[CH]CCN1S,380
C-H,O=C(O)[C]1CCN(S)C(=O)C1 + [H],380
C-H,O=C(O)C1C[CH]N(S)C(=O)C1 + [H],385
C-H,O=C(O)C1[CH]C(=O)N(S)CC1 + [H],394
C-H,O=C(O)C1[CH]CN(S)C(=O)C1 + [H],420
C-O,O=[C]C1CCN(S)C(=O)C1 + [OH],459
O-H,[O]C(=O)C1CCN(S)C(=O)C1 + [H],462

O=C(O)C1CCN([N+](=O)[O-])C(=O)C1

bond,radicals formed,enthalpy of homolysis (kJ/mol)
N-N,O=C1CC(C(=O)O)CC[N]1 + O=[N+][O-],187
C-C,O=[C]O + O=C1C[CH]CCN1[N+](=O)[O-],379
C-H,O=C(O)[C]1CCN([N+](=O)[O-])C(=O)C1 + [H],383
C-H,O=C(O)C1[CH]C(=O)N([N+](=O)[O-])CC1 + [H],399
C-H,O=C(O)C1C[CH]N([N+](=O)[O-])C(=O)C1 + [H],400
C-H,O=C(O)C1[CH]CN([N+](=O)[O-])C(=O)C1 + [H],425
C-O,O=[C]C1CCN([N+](=O)[O-])C(=O)C1 + [OH],460
O-H,[O]C(=O)C1CCN([N+](=O)[O-])C(=O)C1 + [H],465

O=C(O)C1CCN(c2ccccc2)C(=O)C1

bond,radicals formed,enthalpy of homolysis (kJ/mol)
C-C,O=[C]O + O=C1C[CH]CCN1c1ccccc1,376
C-H,O=C(O)[C]1CCN(c2ccccc2)C(=O)C1 + [H],378
C-H,O=C(O)C1C[CH]N(c2ccccc2)C(=O)C1 + [H],380
C-H,O=C(O)C1[CH]C(=O)N(c2ccccc2)CC1 + [H],391
C-H,O=C(O)C1[CH]CN(c2ccccc2)C(=O)C1 + [H],419
C-N,O=C1CC(C(=O)O)CC[N]1 + [c]1ccccc1,438
C-O,O=[C]C1CCN(c2ccccc2)C(=O)C1 + [OH],459
O-H,[O]C(=O)C1CCN(c2ccccc2)C(=O)C1 + [H],461
C-H,O=C(O)C1CCN(c2[c]cccc2)C(=O)C1 + [H],468
C-H,O=C(O)C1CCN(c2c[c]ccc2)C(=O)C1 + [H],471
C-H,O=C(O)C1CCN(c2cc[c]cc2)C(=O)C1 + [H],474

O=C(O)N1CCC(Cc2ccccc2)CC1=O

bond,radicals formed,enthalpy of homolysis (kJ/mol)
C-C,O=C(O)N1CC[CH]CC1=O + [CH2]c1ccccc1,321
C-H,O=C(O)N1CCC([CH]c2ccccc2)CC1=O + [H],373
C-H,O=C(O)N1CCC(Cc2ccccc2)[CH]C1=O + [H],388
C-H,O=C(O)N1[CH]CC(Cc2ccccc2)CC1=O + [H],395
C-H,O=C(O)N1CC[C](Cc2ccccc2)CC1=O + [H],405
C-H,O=C(O)N1C[CH]C(Cc2ccccc2)CC1=O + [H],416
C-C,[CH2]C1CCN(C(=O)O)C(=O)C1 + [c]1ccccc1,435
C-N,O=[C]O + O=C1CC(Cc2ccccc2)CC[N]1,439
C-H,O=C(O)N1CCC(Cc2[c]cccc2)CC1=O + [H],471
O-H,[O]C(=O)N1CCC(Cc2ccccc2)CC1=O + [H],471
C-H,O=C(O)N1CCC(Cc2c[c]ccc2)CC1=O + [H],472
C-H,O=C(O)N1CCC(Cc2cc[c]cc2)CC1=O + [H],473
C-O,O=[C]N1CCC(Cc2ccccc2)CC1=O + [OH],474

O=C(O)N1CCC(S)CC1=O

bond,radicals formed,enthalpy of homolysis (kJ/mol)
C-S,O=C(O)N1CC[CH]CC1=O + [SH],302
S-H,O=C(O)N1CCC([S])CC1=O + [H],368
C-H,O=C(O)N1CCC(S)[CH]C1=O + [H],387
C-H,O=C(O)N1CC[C](S)CC1=O + [H],387
C-H,O=C(O)N1[CH]CC(S)CC1=O + [H],395
C-H,O=C(O)N1C[CH]C(S)CC1=O + [H],414
C-N,O=[C]O + O=C1CC(S)CC[N]1,437
O-H,[O]C(=O)N1CCC(S)CC1=O + [H],472
C-O,O=[C]N1CCC(S)CC1=O + [OH],474